Conformers (computed, gas phase, atoms numbered as in the SMILES, hydrogens last, ±0.004 eV)

CN(C)[C@@H](NC(=O)Sc1ccn(CO)c1)C1CCC1

conformer	shape	relative energy (eV)
1	C1-N2-C4-N5 64°; N2-C4-N5-C6 -99°; C4-N5-C6-O7 2°; N5-C6-S8-C9 -176°; C6-S8-C9-C10 88°	0.000
2	C1-N2-C4-N5 -64°; N2-C4-N5-C6 -99°; C4-N5-C6-O7 -7°; N5-C6-S8-C9 -179°; C6-S8-C9-C10 85°	0.040
3	C1-N2-C4-N5 156°; N2-C4-N5-C6 -78°; C4-N5-C6-O7 -12°; N5-C6-S8-C9 178°; C6-S8-C9-C10 84°	0.166
4	C1-N2-C4-N5 -76°; N2-C4-N5-C6 -84°; C4-N5-C6-O7 -16°; N5-C6-S8-C9 172°; C6-S8-C9-C10 -94°	0.178
5	C1-N2-C4-N5 -81°; N2-C4-N5-C6 -123°; C4-N5-C6-O7 -11°; N5-C6-S8-C9 -171°; C6-S8-C9-C10 90°	0.191

CSCC(=O)[C@@H](O)c1ccc(F)cc1

conformer	shape	relative energy (eV)
1	C1-S2-C3-C4 -68°; S2-C3-C4-O5 97°; C3-C4-C6-O7 173°; C4-C6-O7-H21 1°; C4-C6-C8-C9 -74°; hydrogen bond O7-H···O5 1.97 Å	0.000
2	C1-S2-C3-C4 -65°; S2-C3-C4-O5 105°; C3-C4-C6-O7 179°; C4-C6-O7-H21 -4°; C4-C6-C8-C9 -77°; hydrogen bond O7-H···O5 1.97 Å	0.003
3	C1-S2-C3-C4 71°; S2-C3-C4-O5 -85°; C3-C4-C6-O7 -179°; C4-C6-O7-H21 -5°; C4-C6-C8-C9 95°; hydrogen bond O7-H···O5 1.97 Å	0.050
4	C1-S2-C3-C4 72°; S2-C3-C4-O5 -84°; C3-C4-C6-O7 -177°; C4-C6-O7-H21 -6°; C4-C6-C8-C9 -84°; hydrogen bond O7-H···O5 1.97 Å	0.050
5	C1-S2-C3-C4 65°; S2-C3-C4-O5 6°; C3-C4-C6-O7 -179°; C4-C6-O7-H21 -4°; C4-C6-C8-C9 101°; hydrogen bond O7-H···O5 1.97 Å	0.109

CS(=O)(=O)[C@@]1(C(F)(F)F)C[C@@H](C(F)(F)F)c2ccnc(Cl)c2[C@@H]1F

conformer	shape	relative energy (eV)
1	C1-S2-C5-C6 45°; S2-C5-C6-F7 164°; C10-C11-C12-F13 -58°	0.000
2	C1-S2-C5-C6 70°; S2-C5-C6-F7 -44°; C10-C11-C12-F13 -48°	0.017
3	C1-S2-C5-C6 -69°; S2-C5-C6-F7 -70°; C10-C11-C12-F13 62°	0.035
4	C1-S2-C5-C6 166°; S2-C5-C6-F7 46°; C10-C11-C12-F13 63°	0.114
5	C1-S2-C5-C6 -45°; S2-C5-C6-F7 -40°; C10-C11-C12-F13 -168°	0.143

CS(=O)(=O)[C@@]1(C(F)(F)F)C[C@@H](C(F)(F)F)c2ccnc(Cl)c2[C@H]1F

conformer	shape	relative energy (eV)
1	C1-S2-C5-C6 83°; S2-C5-C6-F7 -167°; C10-C11-C12-F13 -165°	0.000
2	C1-S2-C5-C6 -161°; S2-C5-C6-F7 -162°; C10-C11-C12-F13 -166°	0.031
3	C1-S2-C5-C6 -39°; S2-C5-C6-F7 76°; C10-C11-C12-F13 -48°	0.063
4	C1-S2-C5-C6 48°; S2-C5-C6-F7 -71°; C10-C11-C12-F13 61°	0.175
5	C1-S2-C5-C6 159°; S2-C5-C6-F7 167°; C10-C11-C12-F13 -177°	0.314

CS(=O)(=O)[C@@]1(C(F)(F)F)C[C@H](C(F)(F)F)c2ccnc(Cl)c2[C@H]1F

conformer	shape	relative energy (eV)
1	C1-S2-C5-C6 42°; S2-C5-C6-F7 -72°; C10-C11-C12-F13 49°	0.000
2	C1-S2-C5-C6 78°; S2-C5-C6-F7 -53°; C10-C11-C12-F13 -62°	0.003
3	C1-S2-C5-C6 -43°; S2-C5-C6-F7 73°; C10-C11-C12-F13 177°	0.074
4	C1-S2-C5-C6 -166°; S2-C5-C6-F7 -169°; C10-C11-C12-F13 -62°	0.113
5	C1-S2-C5-C6 81°; S2-C5-C6-F7 -162°; C10-C11-C12-F13 160°	0.199

Nc1ccc(COC(=O)OCC2CC2)cc1

conformer	shape	relative energy (eV)
1	H17-N1-C2-C3 -26°; C4-C5-C6-O7 -102°; C5-C6-O7-C8 79°; C6-O7-C8-O9 7°; O7-C8-O10-C11 174°	0.000
2	H17-N1-C2-C3 26°; C4-C5-C6-O7 82°; C5-C6-O7-C8 84°; C6-O7-C8-O9 5°; O7-C8-O10-C11 -176°	0.009
3	H17-N1-C2-C3 -157°; C4-C5-C6-O7 82°; C5-C6-O7-C8 83°; C6-O7-C8-O9 5°; O7-C8-O10-C11 -179°	0.019
4	H17-N1-C2-C3 156°; C4-C5-C6-O7 -99°; C5-C6-O7-C8 82°; C6-O7-C8-O9 5°; O7-C8-O10-C11 179°	0.020
5	H17-N1-C2-C3 -26°; C4-C5-C6-O7 -79°; C5-C6-O7-C8 -83°; C6-O7-C8-O9 -5°; O7-C8-O10-C11 179°	0.023